# Conformers, computed (gas phase, atoms numbered as in the SMILES, hydrogens last, ±0.004 eV)

## CP(C)[C@@H](Br)Cc1ccncc1

| conformer | shape | energy above the lowest (eV) |
| --- | --- | --- |
| 1 | C1-P2-C4-Br5 49°; P2-C4-C6-C7 165°; C4-C6-C7-C8 -76° | 0.000 |
| 2 | C1-P2-C4-Br5 -42°; P2-C4-C6-C7 -54°; C4-C6-C7-C8 95° | 0.000 |
| 3 | C1-P2-C4-Br5 -50°; P2-C4-C6-C7 67°; C4-C6-C7-C8 78° | 0.032 |
| 4 | C1-P2-C4-Br5 166°; P2-C4-C6-C7 174°; C4-C6-C7-C8 101° | 0.046 |
| 5 | C1-P2-C4-Br5 155°; P2-C4-C6-C7 64°; C4-C6-C7-C8 -108° | 0.060 |

## CSc1nnn([Si](C)(C)CC(C)=O)n1

| conformer | shape | energy above the lowest (eV) |
| --- | --- | --- |
| 1 | C1-S2-C3-N4 -1°; N5-N6-Si7-C8 -123°; N6-Si7-C10-C11 -63°; Si7-C10-C11-C12 99° | 0.000 |
| 2 | C1-S2-C3-N4 -1°; N5-N6-Si7-C8 -29°; N6-Si7-C10-C11 71°; Si7-C10-C11-C12 -98° | 0.023 |
| 3 | C1-S2-C3-N4 -1°; N5-N6-Si7-C8 117°; N6-Si7-C10-C11 -180°; Si7-C10-C11-C12 179° | 0.033 |
| 4 | C1-S2-C3-N4 1°; N5-N6-Si7-C8 18°; N6-Si7-C10-C11 -178°; Si7-C10-C11-C12 176° | 0.038 |
| 5 | C1-S2-C3-N4 -178°; N5-N6-Si7-C8 133°; N6-Si7-C10-C11 179°; Si7-C10-C11-C12 -178° | 0.040 |

## CN(C)[C@@](S[C@@]1(S(C)(=O)=O)CS1)(c1cc(Cl)c(Cl)nn1)P(C)C

| conformer | shape | energy above the lowest (eV) |
| --- | --- | --- |
| 1 | C1-N2-C4-S5 159°; N2-C4-S5-C6 -63°; C4-S5-C6-S7 78°; S5-C6-S7-C8 -99°; N2-C4-C13-C14 -148° | 0.000 |
| 2 | C1-N2-C4-S5 42°; N2-C4-S5-C6 67°; C4-S5-C6-S7 91°; S5-C6-S7-C8 29°; N2-C4-C13-C14 -10° | 0.003 |
| 3 | C1-N2-C4-S5 35°; N2-C4-S5-C6 84°; C4-S5-C6-S7 -80°; S5-C6-S7-C8 -71°; N2-C4-C13-C14 -32° | 0.009 |
| 4 | C1-N2-C4-S5 -69°; N2-C4-S5-C6 112°; C4-S5-C6-S7 -72°; S5-C6-S7-C8 84°; N2-C4-C13-C14 30° | 0.058 |
| 5 | C1-N2-C4-S5 -43°; N2-C4-S5-C6 126°; C4-S5-C6-S7 -89°; S5-C6-S7-C8 -76°; N2-C4-C13-C14 -33° | 0.089 |

## CN(C)[C@@](S[C@]1(S(C)(=O)=O)CS1)(c1cc(Cl)c(Cl)nn1)P(C)C

| conformer | shape | energy above the lowest (eV) |
| --- | --- | --- |
| 1 | C1-N2-C4-S5 -68°; N2-C4-S5-C6 94°; C4-S5-C6-S7 133°; S5-C6-S7-C8 -61°; N2-C4-C13-C14 30° | 0.000 |
| 2 | C1-N2-C4-S5 62°; N2-C4-S5-C6 60°; C4-S5-C6-S7 61°; S5-C6-S7-C8 59°; N2-C4-C13-C14 31° | 0.018 |
| 3 | C1-N2-C4-S5 60°; N2-C4-S5-C6 108°; C4-S5-C6-S7 110°; S5-C6-S7-C8 78°; N2-C4-C13-C14 35° | 0.062 |
| 4 | C1-N2-C4-S5 -49°; N2-C4-S5-C6 -56°; C4-S5-C6-S7 -82°; S5-C6-S7-C8 105°; N2-C4-C13-C14 33° | 0.090 |